Bonds broken and formed, calculated (gas phase, 298.15 K, bond dissociation enthalpies in kJ/mol, machine-learned potential, ±2 kJ/mol)

CSCOC(=O)c1ccccc1 + chlorine, ClCl → CSCOC(=O)c1ccccc1Cl + hydrogen chloride, Cl: ΔH -103.5 kJ/mol
  broken: C-H in CSCOC(=O)c1ccccc1 475.9, Cl-Cl in chlorine, ClCl 242.0
  formed: C-Cl in CSCOC(=O)c1ccccc1Cl 390.3, H-Cl in hydrogen chloride, Cl 431.1

CSc1cccc(C(=O)OCC2CC2)c1 + hydrogen, [H][H] → O=C(OCC1CC1)c1ccccc1 + methanethiol, CS: ΔH -33.9 kJ/mol
  broken: C-S in CSc1cccc(C(=O)OCC2CC2)c1 363.3, H-H in hydrogen, [H][H] 435.4
  formed: C-H in O=C(OCC1CC1)c1ccccc1 472.3, S-H in methanethiol, CS 360.3